Tautomers, calculated (isolated molecules, 298.15 K, from a machine-learned potential, ±3 kJ/mol):

| tautomer A | tautomer B | ΔH (A to B) (kJ/mol) | ΔG (A to B) (kJ/mol) | B at equilibrium (%) |
| --- | --- | --- | --- | --- |
| COC1CC1C(N)=O | COC1CC1C(=N)O | 59 | 64 | <1 |
| COC1CC1C(N)=O | COC1CC1=C(N)O | 149 | 147 | <1 |
| COC1CC1C=NO | COC1CC1CN=O | 68 | 66 | <1 |
| COC1CC2CNCN(C(C)=O)C2CS1 | C=C(O)N1CNCC2CC(OC)SCC21 | 110 | 111 | <1 |
| COC1CCC(NC(=O)C[N+](=O)[O-])NCN1 | COC1CCC(NC(O)=C[N+](=O)[O-])NCN1 | 42 | 45 | <1 |
| COC1CCC(NC(=O)C[N+](=O)[O-])NCN1 | COC1CCC(NC(O)=C=[N+]([O-])O)NCN1 | 238 | 238 | <1 |
| COC1CCC(NC(=O)C[N+](=O)[O-])NCN1 | COC1CCC(N=C(O)C[N+](=O)[O-])NCN1 | 43 | 45 | <1 |
| COC1CCC(NC(=O)C[N+](=O)[O-])NCN1 | COC1CCC(N=C(O)C=[N+]([O-])O)NCN1 | 63 | 69 | <1 |